Proton affinities (calculated, gas phase, 298.15 K, ±1.9 kJ/mol)

O=Cc1cc(Br)on1:

ion formed	atom	proton affinity (kJ/mol)
O=Cc1cc(Br)o[nH+]1	N	812
[OH+]=Cc1cc(Br)on1	O	765

[N-]=[N+]=NC=CC=O:

ion formed	atom	proton affinity (kJ/mol)
[N-]=[N+]=NC=CC=[OH+]	O	855